A distorted molecule: computed positions (Å), relaxed positions (Å), forces (kcal/mol/Å, ±0.2) and work on the way back, half of force times distance (kcal/mol); atoms in the order of the SMILES, hydrogens last

## CC(=O)NCC(=O)OCCF

21
positions, relaxed positions, forces, work
C -1.907 2.959 -2.078 -1.859 2.914 -2.144 79.6 44.3 -78.6 3.5
C -0.965 1.635 -2.355 -1.101 1.613 -2.215 -69.9 152.2 318.4 25.4
O -1.043 1.098 -3.306 -0.932 1.009 -3.260 12.5 -139.0 -251.2 1.1
N -0.534 1.106 -1.102 -0.618 1.146 -1.039 3.7 -15.6 -99.2 -3.6
C 0.064 -0.180 -1.010 0.119 -0.085 -0.990 131.8 99.1 9.5 8.4
C 0.751 -0.139 0.463 0.584 -0.322 0.420 118.3 -465.4 -546.3 44.5
O 0.357 0.425 1.207 0.357 0.413 1.350 -184.8 362.0 497.3 33.4
O 1.251 -1.571 0.379 1.285 -1.456 0.508 20.4 55.4 118.2 11.2
C 1.736 -1.847 1.919 1.780 -1.777 1.816 56.9 25.0 -68.5 5.7
C 0.676 -2.570 2.766 0.724 -2.421 2.669 59.2 370.5 19.1 28.1
F 0.292 -3.477 2.184 0.388 -3.658 2.148 -132.9 -320.5 -176.6 25.8
H -1.247 3.811 -2.810 -1.413 3.614 -2.846 -54.7 -52.1 35.2 9.0
H -1.831 3.521 -1.161 -1.863 3.351 -1.148 -3.9 -14.1 16.5 1.4
H -2.947 2.815 -2.454 -2.884 2.735 -2.461 25.0 2.1 5.3 0.7
H -0.640 1.552 -0.266 -0.740 1.645 -0.175 -13.5 42.9 44.3 4.7
H 1.034 -0.210 -1.583 0.987 -0.057 -1.652 -23.1 1.5 -6.9 0.9
H -0.496 -0.922 -1.398 -0.485 -0.934 -1.312 -45.9 -68.1 -2.1 0.1
H 2.055 -0.811 2.263 2.144 -0.874 2.303 -12.5 -35.6 1.3 0.6
H 2.668 -2.408 1.624 2.598 -2.470 1.643 -22.7 4.4 21.2 0.9
H -0.135 -1.673 2.663 -0.178 -1.814 2.709 25.9 -39.8 39.0 3.1
H 1.102 -2.777 3.636 1.110 -2.570 3.677 30.6 -9.3 104.0 1.3

Sum of the work: 206.0 kcal/mol. Energy above the relaxed shape: 204.0 kcal/mol